Bond lengths and angles, calculated (isolated molecules, atoms numbered as in the SMILES, hydrogens last)

**OC[C@H]1C[C@H]2CCC[C@H]2O1**

| bond | length (Å) |
| --- | --- |
| O1-C2 | 1.413 |
| C2-C3 | 1.513 |
| C3-C4 | 1.537 |
| C4-C5 | 1.534 |
| C5-C6 | 1.530 |
| C6-C7 | 1.526 |
| C7-C8 | 1.538 |
| C8-C9 | 1.530 |
| C9-O10 | 1.427 |
| O10-C3 | 1.425 |
| C9-C5 | 1.539 |

| angle | value (degrees) |
| --- | --- |
| O1-C2-C3 | 111.4 |
| C2-C3-C4 | 115.2 |
| C2-C3-O10 | 106.8 |
| C4-C3-O10 | 105.6 |
| C3-C4-C5 | 104.0 |
| C4-C5-C6 | 116.1 |
| C4-C5-C9 | 104.3 |
| C6-C5-C9 | 103.1 |
| C5-C6-C7 | 103.3 |
| C6-C7-C8 | 103.7 |
| C7-C8-C9 | 105.2 |
| C8-C9-O10 | 110.4 |
| C8-C9-C5 | 107.4 |
| O10-C9-C5 | 104.2 |

**OC[C@H]1C[C@@H]2CCC[C@@H]2O1**

| bond | length (Å) |
| --- | --- |
| O1-C2 | 1.411 |
| C2-C3 | 1.518 |
| C3-C4 | 1.520 |
| C4-C5 | 1.538 |
| C5-C6 | 1.536 |
| C6-C7 | 1.529 |
| C7-C8 | 1.528 |
| C8-C9 | 1.523 |
| C9-O10 | 1.433 |
| O10-C3 | 1.428 |
| C9-C5 | 1.552 |

| angle | value (degrees) |
| --- | --- |
| O1-C2-C3 | 111.0 |
| C2-C3-C4 | 113.0 |
| C2-C3-O10 | 109.6 |
| C4-C3-O10 | 104.4 |
| C3-C4-C5 | 103.8 |
| C4-C5-C6 | 113.7 |
| C4-C5-C9 | 103.8 |
| C6-C5-C9 | 105.2 |
| C5-C6-C7 | 104.0 |
| C6-C7-C8 | 102.4 |
| C7-C8-C9 | 103.8 |
| C8-C9-O10 | 109.1 |
| C8-C9-C5 | 106.3 |
| O10-C9-C5 | 106.4 |

**OC[C@H]1C[C@H]2CCCC[C@H]2N1**

| bond | length (Å) |
| --- | --- |
| O1-C2 | 1.426 |
| C2-C3 | 1.510 |
| C3-C4 | 1.556 |
| C4-C5 | 1.536 |
| C5-C6 | 1.530 |
| C6-C7 | 1.523 |
| C7-C8 | 1.524 |
| C8-C9 | 1.525 |
| C9-C10 | 1.520 |
| C10-N11 | 1.466 |
| N11-C3 | 1.468 |
| C10-C5 | 1.541 |

| angle | value (degrees) |
| --- | --- |
| O1-C2-C3 | 108.3 |
| C2-C3-C4 | 114.6 |
| C2-C3-N11 | 111.1 |
| C4-C3-N11 | 107.4 |
| C3-C4-C5 | 104.6 |
| C4-C5-C6 | 111.3 |
| C4-C5-C10 | 102.1 |
| C6-C5-C10 | 111.6 |
| C5-C6-C7 | 112.4 |
| C6-C7-C8 | 110.0 |
| C7-C8-C9 | 110.4 |
| C8-C9-C10 | 113.0 |
| C9-C10-N11 | 113.4 |
| C9-C10-C5 | 115.0 |

**OC[C@H]1C[C@H]2CCN[C@@H]2N1**

| bond | length (Å) |
| --- | --- |
| O1-C2 | 1.419 |
| C2-C3 | 1.516 |
| C3-C4 | 1.559 |
| C4-C5 | 1.516 |
| C5-C6 | 1.517 |
| C6-C7 | 1.573 |
| C7-N8 | 1.491 |
| N8-C9 | 1.451 |
| C9-N10 | 1.442 |
| N10-C3 | 1.489 |
| C9-C5 | 1.511 |

| angle | value (degrees) |
| --- | --- |
| O1-C2-C3 | 112.6 |
| C2-C3-C4 | 111.2 |
| C2-C3-N10 | 112.3 |
| C4-C3-N10 | 106.5 |
| C3-C4-C5 | 101.1 |
| C4-C5-C6 | 129.6 |
| C4-C5-C9 | 100.8 |
| C6-C5-C9 | 100.9 |
| C5-C6-C7 | 101.2 |
| C6-C7-N8 | 108.6 |
| C7-N8-C9 | 101.6 |
| N8-C9-N10 | 120.5 |
| N8-C9-C5 | 105.5 |
| N10-C9-C5 | 102.5 |

**OC[C@H]1C[C@H]2CNC[C@H]2N1**

| bond | length (Å) |
| --- | --- |
| O1-C2 | 1.412 |
| C2-C3 | 1.521 |
| C3-C4 | 1.522 |
| C4-C5 | 1.534 |
| C5-C6 | 1.539 |
| C6-N7 | 1.465 |
| N7-C8 | 1.463 |
| C8-C9 | 1.534 |
| C9-N10 | 1.469 |
| N10-C3 | 1.465 |
| C9-C5 | 1.553 |

| angle | value (degrees) |
| --- | --- |
| O1-C2-C3 | 111.2 |
| C2-C3-C4 | 114.7 |
| C2-C3-N10 | 109.3 |
| C4-C3-N10 | 101.4 |
| C3-C4-C5 | 104.7 |
| C4-C5-C6 | 114.1 |
| C4-C5-C9 | 104.7 |
| C6-C5-C9 | 103.7 |
| C5-C6-N7 | 106.6 |
| C6-N7-C8 | 103.0 |
| N7-C8-C9 | 106.3 |
| C8-C9-N10 | 111.8 |
| C8-C9-C5 | 104.1 |
| N10-C9-C5 | 104.5 |

**OC[C@H]1C[C@H]2CNC[C@@H]2N1**

| bond | length (Å) |
| --- | --- |
| O1-C2 | 1.409 |
| C2-C3 | 1.517 |
| C3-C4 | 1.564 |
| C4-C5 | 1.517 |
| C5-C6 | 1.512 |
| C6-N7 | 1.490 |
| N7-C8 | 1.488 |
| C8-C9 | 1.512 |
| C9-N10 | 1.457 |
| N10-C3 | 1.496 |
| C9-C5 | 1.517 |

| angle | value (degrees) |
| --- | --- |
| O1-C2-C3 | 111.2 |
| C2-C3-C4 | 111.9 |
| C2-C3-N10 | 108.0 |
| C4-C3-N10 | 108.1 |
| C3-C4-C5 | 101.9 |
| C4-C5-C6 | 128.6 |
| C4-C5-C9 | 101.1 |
| C6-C5-C9 | 100.9 |
| C5-C6-N7 | 101.1 |
| C6-N7-C8 | 109.9 |
| N7-C8-C9 | 102.6 |
| C8-C9-N10 | 124.7 |
| C8-C9-C5 | 101.8 |
| N10-C9-C5 | 105.2 |